# Reaction energies (computed, gas phase, 298.15 K, ±2 to 4 kJ/mol)

reaction: reaction enthalpy (kJ/mol)
- COC(=O)c1nc(N)n(C(=O)OC)n1 + water, O → methanol, CO + COC(=O)n1nc(C(=O)O)nc1N: 17.4
- 2-fluorofuran, Fc1ccco1 + chlorine, ClCl → Fc1ccc(Cl)o1 + hydrogen chloride, Cl: -106.2
- O=C(CC1CCC1)c1ccc(Cl)cc1 + hydrogen, [H][H] → OC(CC1CCC1)c1ccc(Cl)cc1: -52.7
- CC(=O)c1cccc(NCc2ccccc2)c1 + nitric acid, O[N+](=O)[O-] → CC(=O)c1cccc(NCc2cccc([N+](=O)[O-])c2)c1 + water, O: -127.8
- COc1cccc(NCBr)c1 + nitric acid, O[N+](=O)[O-] → COc1cccc(NCBr)c1[N+](=O)[O-] + water, O: -106.2
- Fc1cc([SiH3])on1 + nitric acid, O[N+](=O)[O-] → O=[N+]([O-])c1c(F)noc1[SiH3] + water, O: -92.0
- CC(C)c1ccc2ccc(C3CC3)nc2c1 + methane, C → ethane, CC + CCc1ccc2ccc(C3CC3)nc2c1: 16.4
- FC(F)(F)N1CCC(C2CC2)C1 + hydrogen, [H][H] → CCCC1CCN(C(F)(F)F)C1: -153.4
- N#Cc1ccc(N)o1 + methane, C → hydrogen cyanide, C#N + Cc1ccc(N)o1: 27.0
- C=CC=C(C)C(=O)SC + hydrogen bromide, Br → C=CCC(C)(Br)C(=O)SC: -39.2
- C#Cc1coc(-c2ccccc2)n1 + hydrogen, [H][H] → C=Cc1coc(-c2ccccc2)n1: -184.9
- CCN1CCOC(C(C)=O)C1 + water, O → CCN1CCOC(C(C)(O)O)C1: -22.5